Conformers, computed (gas phase, atoms numbered as in the SMILES, hydrogens last, from a machine-learned potential, ±0.1 kcal/mol)

C[C@@]1(C(N)=O)CCC[C@@H]2C[C@@]21N:

conformer: shape, relative energy (kcal/mol)
1: C1-C2-C3-N4 -73°; C2-C3-N4-H16 -12°; C10-C11-N12-H27 26°; hydrogen bond N4-H···N12 2.06 Å, 0.00
2: C1-C2-C3-N4 -65°; C2-C3-N4-H16 -171°; C10-C11-N12-H27 149°; hydrogen bond N4-H···N12 2.24 Å, 0.42
3: C1-C2-C3-N4 122°; C2-C3-N4-H16 -4°; C10-C11-N12-H27 148°; hydrogen bond N12-H···O5 2.24 Å, 1.95
4: C1-C2-C3-N4 -93°; C2-C3-N4-H16 -31°; C10-C11-N12-H27 -92°, 3.03

C[C@@]1(C(N)=O)CCC[C@@H]2C[C@]21N:

1: C1-C2-C3-N4 -74°; C2-C3-N4-H16 -7°; C10-C11-N12-H27 84°; C1 on C2 axial; C3 on C2 equatorial; C10 on C9 equatorial; C10 on C11 equatorial; N12 on C11 axial, 0.00
2: C1-C2-C3-N4 88°; C2-C3-N4-H16 176°; C10-C11-N12-H27 -31°; C1 on C2 axial; C3 on C2 equatorial; C10 on C9 equatorial; C10 on C11 equatorial; N12 on C11 axial, 1.15
3: C1-C2-C3-N4 -58°; C2-C3-N4-H16 -173°; C10-C11-N12-H27 83°, 1.60
4: C1-C2-C3-N4 -92°; C2-C3-N4-H16 -177°; C10-C11-N12-H27 -146°; hydrogen bond N4-H···N12 2.11 Å, 1.98
5: C1-C2-C3-N4 167°; C2-C3-N4-H16 29°; C10-C11-N12-H27 -37°; hydrogen bond N4-H···N12 2.13 Å, 3.70

C[C@@]1(C(N)=O)CCC[C@H]2C[C@]21N:

1: C1-C2-C3-N4 -145°; C2-C3-N4-H16 -14°; C10-C11-N12-H27 73°, 0.00
2: C1-C2-C3-N4 34°; C2-C3-N4-H16 178°; C10-C11-N12-H27 84°; hydrogen bond N12-H···O5 2.27 Å, 0.07
3: C1-C2-C3-N4 -147°; C2-C3-N4-H16 -167°; C10-C11-N12-H27 -144°, 1.92
4: C1-C2-C3-N4 -173°; C2-C3-N4-H16 -12°; C10-C11-N12-H27 -161°, 2.04

C[C@@]1(C(N)=O)CCSC1:

1: C1-C2-C3-N4 -138°; C2-C3-N4-H13 -172°, 0.00
2: C1-C2-C3-N4 -72°; C2-C3-N4-H13 -174°, 1.87
3: C1-C2-C3-N4 -66°; C2-C3-N4-H13 7°, 2.37
4: C1-C2-C3-N4 101°; C2-C3-N4-H13 16°, 2.59
5: C1-C2-C3-N4 -179°; C2-C3-N4-H13 -177°, 3.01

C[C@@]1(C(N)=O)Cc2cccnc2[C@H]1O:

1: C1-C2-C3-N4 -78°; C2-C3-N4-H18 179°; C12-C13-O14-H26 -30°; hydrogen bond N4-H···O14 2.22 Å, 0.00
2: C1-C2-C3-N4 -61°; C2-C3-N4-H18 177°; C12-C13-O14-H26 -52°, 4.69
3: C1-C2-C3-N4 94°; C2-C3-N4-H18 -174°; C12-C13-O14-H26 -178°; hydrogen bond O14-H···O5 2.28 Å, 4.81
4: C1-C2-C3-N4 176°; C2-C3-N4-H18 4°; C12-C13-O14-H26 -58°, 5.28

C[C@@]1([C@@H](N)C(F)F)CCCN(CN)C1:

1: C1-C2-C3-N4 49°; C2-C3-N4-H19 -177°; C2-C3-C5-F6 60°; C10-N11-C12-N13 168°; N11-C12-N13-H30 -71°; C1 on C2 axial; C3 on C2 equatorial; C12 on N11 equatorial, 0.00
2: C1-C2-C3-N4 -66°; C2-C3-N4-H19 57°; C2-C3-C5-F6 -66°; C10-N11-C12-N13 168°; N11-C12-N13-H30 -69°; C1 on C2 axial; C3 on C2 equatorial; C12 on N11 equatorial, 0.14
3: C1-C2-C3-N4 -54°; C2-C3-N4-H19 76°; C2-C3-C5-F6 -54°; C10-N11-C12-N13 67°; N11-C12-N13-H30 -171°; C1 on C2 axial; C3 on C2 equatorial; C12 on N11 equatorial, 0.79
4: C1-C2-C3-N4 67°; C2-C3-N4-H19 74°; C2-C3-C5-F6 168°; C10-N11-C12-N13 -165°; N11-C12-N13-H30 81°, 0.97
5: C1-C2-C3-N4 68°; C2-C3-N4-H19 -64°; C2-C3-C5-F6 178°; C10-N11-C12-N13 169°; N11-C12-N13-H30 -70°; C1 on C2 axial; C3 on C2 equatorial; C12 on N11 equatorial, 1.22